## Calculated bonds broken and formed (gas phase, 298.15 K, bond dissociation enthalpies in kJ/mol, from a machine-learned potential, ±2 kJ/mol)

CC(=O)ON=CCN + ClCl -> NCCl + CC(=O)ON=CCl; broken C-C in CC(=O)ON=CCN 376, Cl-Cl in ClCl 242; formed C-Cl in NCCl 343, C-Cl in CC(=O)ON=CCl 372; ΔH 618 - 715 = -97 kJ/mol